# Bond lengths and angles (computed, isolated molecules, atoms numbered as in the SMILES, hydrogens last)

## CC(=O)NCCCCCCN

| bond | length (Å) |
| --- | --- |
| C1-C2 | 1.511 |
| C2=O3 | 1.222 |
| C2-N4 | 1.354 |
| N4-C5 | 1.449 |
| C5-C6 | 1.531 |
| C6-C7 | 1.526 |
| C7-C8 | 1.525 |
| C8-C9 | 1.526 |
| C9-C10 | 1.524 |
| C10-N11 | 1.471 |
| C1-H12 | 1.088 |
| C1-H13 | 1.088 |
| C1-H14 | 1.088 |
| N4-H15 | 1.013 |
| C5-H16 | 1.089 |
| C5-H17 | 1.088 |
| C6-H18 | 1.091 |
| C6-H19 | 1.093 |
| C7-H20 | 1.091 |
| C7-H21 | 1.092 |
| C8-H22 | 1.090 |
| C8-H23 | 1.092 |
| C9-H24 | 1.094 |
| C9-H25 | 1.093 |
| C10-H26 | 1.090 |
| C10-H27 | 1.094 |
| N11-H28 | 1.014 |
| N11-H29 | 1.012 |

| angle | value (degrees) |
| --- | --- |
| C1-C2-O3 | 121.5 |
| C1-C2-N4 | 115.4 |
| O3-C2-N4 | 123.1 |
| C2-N4-C5 | 120.9 |
| N4-C5-C6 | 113.1 |
| C5-C6-C7 | 113.1 |
| C6-C7-C8 | 113.9 |
| C7-C8-C9 | 113.7 |
| C8-C9-C10 | 114.2 |
| C9-C10-N11 | 111.3 |

## CC(=O)NCCCCCN(C)C

| bond | length (Å) |
| --- | --- |
| C1-C2 | 1.509 |
| C2=O3 | 1.219 |
| C2-N4 | 1.358 |
| N4-C5 | 1.450 |
| C5-C6 | 1.521 |
| C6-C7 | 1.521 |
| C7-C8 | 1.525 |
| C8-C9 | 1.524 |
| C9-N10 | 1.456 |
| N10-C11 | 1.451 |
| N10-C12 | 1.451 |
| C1-H13 | 1.086 |
| C1-H14 | 1.088 |
| C1-H15 | 1.089 |
| N4-H16 | 1.003 |
| C5-H17 | 1.089 |
| C5-H18 | 1.090 |
| C6-H19 | 1.092 |
| C6-H20 | 1.093 |
| C7-H21 | 1.093 |
| C7-H22 | 1.092 |
| C8-H23 | 1.091 |
| C8-H24 | 1.093 |
| C9-H25 | 1.104 |
| C9-H26 | 1.091 |
| C11-H27 | 1.089 |
| C11-H28 | 1.102 |
| C11-H29 | 1.088 |
| C12-H30 | 1.089 |
| C12-H31 | 1.089 |
| C12-H32 | 1.102 |

| angle | value (degrees) |
| --- | --- |
| C1-C2-O3 | 122.0 |
| C1-C2-N4 | 115.7 |
| O3-C2-N4 | 122.3 |
| C2-N4-C5 | 121.3 |
| N4-C5-C6 | 113.0 |
| C5-C6-C7 | 111.6 |
| C6-C7-C8 | 113.3 |
| C7-C8-C9 | 113.8 |
| C8-C9-N10 | 113.5 |
| C9-N10-C11 | 111.4 |
| C9-N10-C12 | 110.0 |
| C11-N10-C12 | 109.9 |

## CC(=O)OCCCCCC=O

| bond | length (Å) |
| --- | --- |
| C1-C2 | 1.499 |
| C2=O3 | 1.204 |
| C2-O4 | 1.346 |
| O4-C5 | 1.439 |
| C5-C6 | 1.514 |
| C6-C7 | 1.521 |
| C7-C8 | 1.523 |
| C8-C9 | 1.519 |
| C9-C10 | 1.504 |
| C10=O11 | 1.207 |
| C1-H12 | 1.088 |
| C1-H13 | 1.088 |
| C1-H14 | 1.084 |
| C5-H15 | 1.088 |
| C5-H16 | 1.088 |
| C6-H17 | 1.094 |
| C6-H18 | 1.091 |
| C7-H19 | 1.090 |
| C7-H20 | 1.095 |
| C8-H21 | 1.091 |
| C8-H22 | 1.092 |
| C9-H23 | 1.095 |
| C9-H24 | 1.095 |
| C10-H25 | 1.105 |

| angle | value (degrees) |
| --- | --- |
| C1-C2-O3 | 125.5 |
| C1-C2-O4 | 110.8 |
| O3-C2-O4 | 123.7 |
| C2-O4-C5 | 115.6 |
| O4-C5-C6 | 111.4 |
| C5-C6-C7 | 113.0 |
| C6-C7-C8 | 112.2 |
| C7-C8-C9 | 112.8 |
| C8-C9-C10 | 114.2 |
| C9-C10-O11 | 124.6 |

## CC(=O)OCCCCCCc1ccccc1

| bond | length (Å) |
| --- | --- |
| C1-C2 | 1.500 |
| C2=O3 | 1.205 |
| C2-O4 | 1.345 |
| O4-C5 | 1.439 |
| C5-C6 | 1.513 |
| C6-C7 | 1.522 |
| C7-C8 | 1.522 |
| C8-C9 | 1.522 |
| C9-C10 | 1.531 |
| C10-C11 | 1.505 |
| C11:C12 | 1.393 |
| C12:C13 | 1.392 |
| C13:C14 | 1.389 |
| C14:C15 | 1.392 |
| C15:C16 | 1.389 |
| C16:C11 | 1.396 |
| C1-H17 | 1.088 |
| C1-H18 | 1.084 |
| C1-H19 | 1.087 |
| C5-H20 | 1.088 |
| C5-H21 | 1.089 |
| C6-H22 | 1.091 |
| C6-H23 | 1.092 |
| C7-H24 | 1.094 |
| C7-H25 | 1.094 |
| C8-H26 | 1.094 |
| C8-H27 | 1.093 |
| C9-H28 | 1.093 |
| C9-H29 | 1.094 |
| C10-H30 | 1.092 |
| C10-H31 | 1.092 |
| C12-H32 | 1.083 |
| C13-H33 | 1.081 |
| C14-H34 | 1.081 |
| C15-H35 | 1.081 |
| C16-H36 | 1.083 |

| angle | value (degrees) |
| --- | --- |
| C1-C2-O3 | 125.3 |
| C1-C2-O4 | 110.9 |
| O3-C2-O4 | 123.8 |
| C2-O4-C5 | 115.5 |
| O4-C5-C6 | 111.8 |
| C5-C6-C7 | 111.1 |
| C6-C7-C8 | 112.7 |
| C7-C8-C9 | 112.6 |
| C8-C9-C10 | 113.3 |
| C9-C10-C11 | 112.7 |
| C10-C11-C12 | 121.4 |
| C10-C11-C16 | 120.2 |
| C12-C11-C16 | 118.4 |
| C11-C12-C13 | 120.9 |

## CC(=O)OCCCCCN(C)C

| bond | length (Å) |
| --- | --- |
| C1-C2 | 1.500 |
| C2=O3 | 1.205 |
| C2-O4 | 1.344 |
| O4-C5 | 1.441 |
| C5-C6 | 1.516 |
| C6-C7 | 1.525 |
| C7-C8 | 1.522 |
| C8-C9 | 1.521 |
| C9-N10 | 1.457 |
| N10-C11 | 1.450 |
| N10-C12 | 1.451 |
| C1-H13 | 1.084 |
| C1-H14 | 1.089 |
| C1-H15 | 1.087 |
| C5-H16 | 1.087 |
| C5-H17 | 1.087 |
| C6-H18 | 1.091 |
| C6-H19 | 1.094 |
| C7-H20 | 1.094 |
| C7-H21 | 1.090 |
| C8-H22 | 1.093 |
| C8-H23 | 1.091 |
| C9-H24 | 1.092 |
| C9-H25 | 1.104 |
| C11-H26 | 1.089 |
| C11-H27 | 1.089 |
| C11-H28 | 1.102 |
| C12-H29 | 1.088 |
| C12-H30 | 1.089 |
| C12-H31 | 1.102 |

| angle | value (degrees) |
| --- | --- |
| C1-C2-O3 | 124.9 |
| C1-C2-O4 | 110.7 |
| O3-C2-O4 | 124.4 |
| C2-O4-C5 | 117.2 |
| O4-C5-C6 | 110.2 |
| C5-C6-C7 | 114.6 |
| C6-C7-C8 | 113.7 |
| C7-C8-C9 | 112.5 |
| C8-C9-N10 | 113.7 |
| C9-N10-C11 | 109.9 |
| C9-N10-C12 | 111.4 |
| C11-N10-C12 | 109.7 |

## CC(=O)OCCCCCOC(C)=O

| bond | length (Å) |
| --- | --- |
| C1-C2 | 1.497 |
| C2=O3 | 1.207 |
| C2-O4 | 1.345 |
| O4-C5 | 1.441 |
| C5-C6 | 1.515 |
| C6-C7 | 1.530 |
| C7-C8 | 1.525 |
| C8-C9 | 1.514 |
| C9-O10 | 1.439 |
| O10-C11 | 1.344 |
| C11-C12 | 1.496 |
| C11=O13 | 1.207 |
| C1-H14 | 1.085 |
| C1-H15 | 1.085 |
| C1-H16 | 1.089 |
| C5-H17 | 1.088 |
| C5-H18 | 1.088 |
| C6-H19 | 1.093 |
| C6-H20 | 1.093 |
| C7-H21 | 1.093 |
| C7-H22 | 1.091 |
| C8-H23 | 1.088 |
| C8-H24 | 1.094 |
| C9-H25 | 1.088 |
| C9-H26 | 1.088 |
| C12-H27 | 1.089 |
| C12-H28 | 1.085 |
| C12-H29 | 1.086 |

| angle | value (degrees) |
| --- | --- |
| C1-C2-O3 | 124.9 |
| C1-C2-O4 | 111.2 |
| O3-C2-O4 | 123.9 |
| C2-O4-C5 | 117.2 |
| O4-C5-C6 | 112.4 |
| C5-C6-C7 | 115.0 |
| C6-C7-C8 | 113.5 |
| C7-C8-C9 | 112.8 |
| C8-C9-O10 | 111.7 |
| C9-O10-C11 | 115.7 |
| O10-C11-C12 | 111.4 |
| O10-C11-O13 | 123.4 |
| C12-C11-O13 | 125.1 |